# Heats of reaction, calculated (isolated molecules, 298.15 K, ±0.6 kcal/mol)

reaction,type,reaction enthalpy (kcal/mol),ΔG (kcal/mol)
Clc1cccc(Cc2ccccc2)c1 + C (methane) = Cc1cccc(Cl)c1 + Cc1ccccc1 (toluene),exchange of groups with methane,2.5,-1.3
Clc1cccc(Cc2ccccc2)c1 + O[N+](=O)[O-] (nitric acid) = O=[N+]([O-])c1c(Cl)cccc1Cc1ccccc1 + O (water),nitration of the aromatic ring with nitric acid,-23.9,-22.0
C=CCNC(=O)COO + BrBr (bromine) = O=C(COO)NCC(Br)CBr,addition of bromine to the C=C bond,-30.1,-17.9
C=CCNC(=O)COO = C=CCNC(=O)C=O + O (water),loss of water from the hydroperoxide,-55.8,-66.5
C#CC=CNCC=C + ClCl (chlorine) = C#CC=CNC(Cl)C=C + Cl (hydrogen chloride),chlorination of a saturated carbon,-31.9,-31.5
C#CC=CNCC=C + O (water) = C#CCC(O)NCC=C,addition of water to the C=C bond,-5.2,6.0
ONC1CCCNC(O)CC1 = O=C1CCC(NO)CCCN1 + [H][H] (hydrogen),loss of hydrogen from the alcohol,-2.1,-10.5
ONC1CCCNC(O)CC1 + ClCl (chlorine) = ONC1CCC(O)NC(Cl)CC1 + Cl (hydrogen chloride),chlorination of a saturated carbon,-34.2,-33.2